Bond strengths of COCCCB(O)O, computed (isolated molecules, 298.15 K, ±0.5 kcal/mol)

bond	radicals formed	bond dissociation enthalpy (kcal/mol)
C-O	methyl radical, [CH3] + [O]CCCB(O)O	86.7
C-O	methoxy radical, C[O] + [CH2]CCB(O)O	88.5
C-C	[CH2]OC + [CH2]CB(O)O	88.2
C-C	[CH2]COC + [CH2]B(O)O	88.5
C-B	[CH2]CCOC + O[B]O	106.3
B-O	COCCC[B]O + hydroxyl radical, [OH]	151.2
C-H	[CH2]OCCCB(O)O + hydrogen atom, [H]	99.4
C-H	CO[CH]CCB(O)O + hydrogen atom, [H]	95.8
C-H	COC[CH]CB(O)O + hydrogen atom, [H]	97.1
C-H	COCC[CH]B(O)O + hydrogen atom, [H]	95.2
O-H	COCCCB([O])O + hydrogen atom, [H]	116.9